Enthalpies of isomers of C8H11NO2 (calculated, isolated molecules, 298.15 K, machine-learned potential, ±0.02 eV)

isomer,enthalpy above the lowest of these (eV)
C#CCC(=O)C(=O)CN(C)C,3.232
O=C1N[C@H](C2CC2)[C@H]1[C@@H]1CO1,2.781
C=CO[C@H](/C=C/C#N)CCO,2.350
CC(C)(C)c1cc(C=O)no1,1.843
ON[C@H](O)Cc1ccccc1,1.841
CC(C)(C)c1coc(C=O)n1,0.914
CC(C)(C)c1nc(C=O)co1,0.767
CC(O)(O)c1ccc(N)cc1,0.000